Enthalpies of isomers (computed, isolated molecules, 298.15 K, ±0.6 kcal/mol)

**C12H12BrF3**

isomer                               enthalpy above the lowest of these (kcal/mol)
C=C(C)[C@@H](Br)Cc1ccc(C(F)(F)F)cc1  0.0
C=C(C)C[C@@H](Br)c1ccc(C(F)(F)F)cc1  1.1
C=CCC[C@@H](Br)c1ccc(C(F)(F)F)cc1    3.4

**C5H7F2NO**

isomer                 enthalpy above the lowest of these (kcal/mol)
O=C1CC[C@@H](C(F)F)N1  0.0
N=C(C[C@@H]1CO1)C(F)F  52.2
FC(F)/C=N/C[C@@H]1CO1  60.2